Bond lengths and angles (calculated, isolated molecules, atoms numbered as in the SMILES, hydrogens last)

**N[C@@H]1C[C@@H](F)NCN1**

bond: length (Å)
N1-C2: 1.450
C2-C3: 1.524
C3-C4: 1.515
C4-F5: 1.422
C4-N6: 1.413
N6-C7: 1.468
C7-N8: 1.442
N8-C2: 1.457
N1-H9: 1.012
N1-H10: 1.011
C2-H11: 1.097
C3-H12: 1.091
C3-H13: 1.090
C4-H14: 1.088
N6-H15: 1.010
C7-H16: 1.094
C7-H17: 1.087
N8-H18: 1.015

angle: value (degrees)
N1-C2-C3: 109.5
N1-C2-N8: 107.1
C3-C2-N8: 112.0
C2-C3-C4: 110.6
C3-C4-F5: 107.3
C3-C4-N6: 111.2
F5-C4-N6: 111.5
C4-N6-C7: 113.9
N6-C7-N8: 111.5
C7-N8-C2: 110.6

**N[C@@H]1C[C@H](F)NCN1**

bond: length (Å)
N1-C2: 1.449
C2-C3: 1.530
C3-C4: 1.515
C4-F5: 1.379
C4-N6: 1.440
N6-C7: 1.462
C7-N8: 1.454
N8-C2: 1.454
N1-H9: 1.011
N1-H10: 1.012
C2-H11: 1.099
C3-H12: 1.092
C3-H13: 1.092
C4-H14: 1.093
N6-H15: 1.015
C7-H16: 1.092
C7-H17: 1.086
N8-H18: 1.015

angle: value (degrees)
N1-C2-C3: 109.7
N1-C2-N8: 107.2
C3-C2-N8: 112.6
C2-C3-C4: 109.0
C3-C4-F5: 109.2
C3-C4-N6: 113.3
F5-C4-N6: 108.1
C4-N6-C7: 109.8
N6-C7-N8: 115.9
C7-N8-C2: 111.6

**N[C@@H]1C[C@@H](NC(=O)NC[C@H]2CC[C@H](C(F)F)C2)[C@H](C(F)F)C1**

bond: length (Å)
N1-C2: 1.452
C2-C3: 1.525
C3-C4: 1.528
C4-N5: 1.455
N5-C6: 1.373
C6=O7: 1.222
C6-N8: 1.370
N8-C9: 1.450
C9-C10: 1.526
C10-C11: 1.527
C11-C12: 1.524
C12-C13: 1.537
C13-C14: 1.500
C14-F15: 1.363
C14-F16: 1.361
C13-C17: 1.547
C4-C18: 1.559
C18-C19: 1.504
C19-F20: 1.369
C19-F21: 1.363
C18-C22: 1.535
C22-C2: 1.531
C17-C10: 1.539
N1-H23: 1.013
N1-H24: 1.011
C2-H25: 1.095
C3-H26: 1.089
C3-H27: 1.092
C4-H28: 1.088
N5-H29: 1.006
N8-H30: 1.004
C9-H31: 1.091
C9-H32: 1.088
C10-H33: 1.095
C11-H34: 1.088
C11-H35: 1.092
C12-H36: 1.094
C12-H37: 1.087
C13-H38: 1.091
C14-H39: 1.092
C17-H40: 1.091
C17-H41: 1.091
C18-H42: 1.090
C19-H43: 1.087
C22-H44: 1.088
C22-H45: 1.093

angle: value (degrees)
N1-C2-C3: 111.8
N1-C2-C22: 117.9
C3-C2-C22: 101.9
C2-C3-C4: 104.8
C3-C4-N5: 109.8
C3-C4-C18: 104.7
N5-C4-C18: 113.2
C4-N5-C6: 118.8
N5-C6-O7: 121.9
N5-C6-N8: 114.9
O7-C6-N8: 123.2
C6-N8-C9: 120.6
N8-C9-C10: 114.7
C9-C10-C11: 115.8

**N[C@@H]1C[C@H](C(F)F)[C@H](NC(=O)NC[C@@H]2CC[C@@H](C(F)F)C2)C1**

bond: length (Å)
N1-C2: 1.473
C2-C3: 1.545
C3-C4: 1.540
C4-C5: 1.500
C5-F6: 1.358
C5-F7: 1.366
C4-C8: 1.534
C8-N9: 1.457
N9-C10: 1.383
C10=O11: 1.219
C10-N12: 1.370
N12-C13: 1.453
C13-C14: 1.517
C14-C15: 1.525
C15-C16: 1.530
C16-C17: 1.548
C17-C18: 1.503
C18-F19: 1.363
C18-F20: 1.362
C17-C21: 1.542
C8-C22: 1.530
C22-C2: 1.534
C21-C14: 1.528
N1-H23: 1.013
N1-H24: 1.013
C2-H25: 1.093
C3-H26: 1.087
C3-H27: 1.092
C4-H28: 1.092
C5-H29: 1.088
C8-H30: 1.086
N9-H31: 1.014
N12-H32: 1.003
C13-H33: 1.091
C13-H34: 1.092
C14-H35: 1.094
C15-H36: 1.089
C15-H37: 1.094
C16-H38: 1.092
C16-H39: 1.087
C17-H40: 1.090
C18-H41: 1.092
C21-H42: 1.089
C21-H43: 1.093
C22-H44: 1.091
C22-H45: 1.090

angle: value (degrees)
N1-C2-C3: 109.1
N1-C2-C22: 109.2
C3-C2-C22: 104.7
C2-C3-C4: 106.0
C3-C4-C5: 113.4
C3-C4-C8: 104.9
C5-C4-C8: 114.5
C4-C5-F6: 110.2
C4-C5-F7: 109.6
F6-C5-F7: 106.8
C4-C8-N9: 111.5
C4-C8-C22: 101.0
N9-C8-C22: 111.8
C8-N9-C10: 117.5

**N[C@@H]1C[C@@H](NC[C@@H]2C[C@@]34[C@@H](CCO[C@@H]3O2)C[C@@H]4N)CC[C@H]1F**

bond: length (Å)
N1-C2: 1.457
C2-C3: 1.524
C3-C4: 1.525
C4-N5: 1.462
N5-C6: 1.454
C6-C7: 1.513
C7-C8: 1.557
C8-C9: 1.517
C9-C10: 1.545
C10-C11: 1.530
C11-C12: 1.528
C12-O13: 1.438
O13-C14: 1.390
C14-O15: 1.402
C10-C16: 1.545
C16-C17: 1.539
C17-N18: 1.456
C4-C19: 1.529
C19-C20: 1.526
C20-C21: 1.511
C21-F22: 1.397
C21-C2: 1.518
O15-C7: 1.437
C14-C9: 1.511
C17-C9: 1.565
N1-H23: 1.014
N1-H24: 1.012
C2-H25: 1.092
C3-H26: 1.095
C3-H27: 1.092
C4-H28: 1.101
N5-H29: 1.014
C6-H30: 1.099
C6-H31: 1.090
C7-H32: 1.094
C8-H33: 1.089
C8-H34: 1.090
C10-H35: 1.089
C11-H36: 1.092
C11-H37: 1.092
C12-H38: 1.089
C12-H39: 1.093
C14-H40: 1.105
C16-H41: 1.090
C16-H42: 1.090
C17-H43: 1.091
N18-H44: 1.012
N18-H45: 1.012
C19-H46: 1.090
C19-H47: 1.094
C20-H48: 1.090
C20-H49: 1.090
C21-H50: 1.096

angle: value (degrees)
N1-C2-C3: 109.6
N1-C2-C21: 114.2
C3-C2-C21: 109.0
C2-C3-C4: 112.8
C3-C4-N5: 109.0
C3-C4-C19: 109.7
N5-C4-C19: 110.9
C4-N5-C6: 113.7
N5-C6-C7: 110.1
C6-C7-C8: 115.2
C6-C7-O15: 107.6
C8-C7-O15: 106.4
C7-C8-C9: 102.5
C8-C9-C10: 124.5

**N[C@@H]1C[C@@H](NC[C@@H]2C[C@@]34[C@H](CCO[C@H]3O2)C[C@H]4N)CC[C@@H]1F**

bond: length (Å)
N1-C2: 1.459
C2-C3: 1.525
C3-C4: 1.527
C4-N5: 1.468
N5-C6: 1.460
C6-C7: 1.516
C7-C8: 1.542
C8-C9: 1.539
C9-C10: 1.526
C10-C11: 1.505
C11-C12: 1.536
C12-O13: 1.427
O13-C14: 1.436
C14-O15: 1.388
C10-C16: 1.542
C16-C17: 1.563
C17-N18: 1.456
C4-C19: 1.525
C19-C20: 1.527
C20-C21: 1.511
C21-F22: 1.398
C21-C2: 1.517
O15-C7: 1.440
C14-C9: 1.505
C17-C9: 1.557
N1-H23: 1.011
N1-H24: 1.012
C2-H25: 1.098
C3-H26: 1.095
C3-H27: 1.090
C4-H28: 1.095
N5-H29: 1.009
C6-H30: 1.097
C6-H31: 1.092
C7-H32: 1.092
C8-H33: 1.089
C8-H34: 1.088
C10-H35: 1.094
C11-H36: 1.091
C11-H37: 1.092
C12-H38: 1.088
C12-H39: 1.097
C14-H40: 1.092
C16-H41: 1.089
C16-H42: 1.089
C17-H43: 1.092
N18-H44: 1.012
N18-H45: 1.012
C19-H46: 1.092
C19-H47: 1.096
C20-H48: 1.090
C20-H49: 1.089
C21-H50: 1.093

angle: value (degrees)
N1-C2-C3: 110.0
N1-C2-C21: 109.2
C3-C2-C21: 108.7
C2-C3-C4: 112.7
C3-C4-N5: 111.0
C3-C4-C19: 109.3
N5-C4-C19: 109.8
C4-N5-C6: 116.4
N5-C6-C7: 115.2
C6-C7-C8: 115.2
C6-C7-O15: 109.6
C8-C7-O15: 106.4
C7-C8-C9: 104.2
C8-C9-C10: 119.0